**Enthalpies of isomers of C8H14O2, calculated (gas phase, 298.15 K, ±0.8 kJ/mol)**

| isomer | enthalpy above the lowest of these (kJ/mol) |
| --- | --- |
| CC(C)[C@H]1CC[C@H]1C(=O)O | 5 |
| CC(C)[C@H]1CC[C@@H]1C(=O)O | 0 |